Bond strengths (computed, isolated molecules, 298.15 K, some bonds left out, ±0.4 kcal/mol)

**CC(CS)CC=O**

bond  radicals formed       bond dissociation enthalpy (kcal/mol)
C-H   [CH2]C(CS)CC=O + [H]  102.3
C-H   C[C](CS)CC=O + [H]    96.4
C-H   CC([CH]S)CC=O + [H]   95.1
C-H   CC([CH]C=O)CS + [H]   91.6
C-H   CC(CS)C[C]=O + [H]    89.4
C-C   [CH3] + O=CC[CH]CS    87.8
S-H   CC(C[S])CC=O + [H]    86.5
C-C   [CH2]C(C)CS + [CH]=O  84.5
C-C   C[CH]CC=O + [CH2]S    82.6
C-C   C[CH]CS + [CH2]C=O    80.8
C-S   [CH2]C(C)CC=O + [SH]  75.6

**CC(CCl)N(C)C**

bond  radicals formed         bond dissociation enthalpy (kcal/mol)
C-H   [CH2]C(CCl)N(C)C + [H]  101.9
C-H   CC([CH]Cl)N(C)C + [H]   96.9
C-H   [CH2]N(C)C(C)CCl + [H]  91.2
C-H   C[C](CCl)N(C)C + [H]    86.5
C-Cl  [CH2]C(C)N(C)C + [Cl]   84.4
C-C   C[CH]N(C)C + [CH2]Cl    79.3
C-C   [CH3] + CN(C)[CH]CCl    77.3
C-N   C[N]C(C)CCl + [CH3]     76.5
C-N   C[CH]CCl + C[N]C        75.4

**NNC1CCNCO1**

bond  radicals formed       bond dissociation enthalpy (kcal/mol)
C-H   NNC1[CH]CNCO1 + [H]   102.0
N-H   NNC1CC[N]CO1 + [H]    99.0
C-H   NNC1CCN[CH]O1 + [H]   98.4
C-H   NN[C]1CCNCO1 + [H]    94.0
N-H   [NH]NC1CCNCO1 + [H]   85.1
N-H   N[N]C1CCNCO1 + [H]    81.6
C-N   [NH]N + [CH]1CCNCO1   71.4
N-N   [NH2] + [NH]C1CCNCO1  67.1

**NCCC=NCO**

bond  radicals formed      bond dissociation enthalpy (kcal/mol)
O-H   NCCC=NC[O] + [H]     104.2
N-H   [NH]CCC=NCO + [H]    100.5
C-H   NCC[C]=NCO + [H]     97.3
C-C   [CH2]CN + [CH]=NCO   92.3
C-H   N[CH]CC=NCO + [H]    92.3
C-H   NC[CH]C=NCO + [H]    89.3
C-N   [NH2] + [CH2]CC=NCO  86.9
C-O   [CH2]N=CCCN + [OH]   85.5
C-H   NCCC=N[CH]O + [H]    79.8
C-N   [N]=CCCN + [CH2]O    75.0
C-C   [CH2]N + [CH2]C=NCO  72.6

**CC(C)CCC(C)C**

bond  radicals formed          bond dissociation enthalpy (kcal/mol)
C-H   [CH2]C(C)CCC(C)C + [H]   101.8
C-H   CC(C)[CH]CC(C)C + [H]    98.8
C-H   C[C](C)CCC(C)C + [H]     96.6
C-C   [CH2]C(C)C + [CH2]C(C)C  88.5
C-C   [CH3] + C[CH]CCC(C)C     88.0
C-C   C[CH]C + [CH2]CC(C)C     87.0

**O=C1NC(=O)C(O)N1**

bond  radicals formed           bond dissociation enthalpy (kcal/mol)
N-H   O=C1[N]C(=O)C(O)N1 + [H]  119.9
N-H   O=C1[N]C(O)C(=O)N1 + [H]  110.5
O-H   [O]C1NC(=O)NC1=O + [H]    106.8
C-O   O=C1[CH]NC(=O)N1 + [OH]   81.7
C-H   O=C1N[C](O)C(=O)N1 + [H]  81.7

**C#CC(C)CCl**

bond  radicals formed       bond dissociation enthalpy (kcal/mol)
C-H   [C]#CC(C)CCl + [H]    133.3
C-C   [C]#C + C[CH]CCl      121.8
C-H   C#CC([CH2])CCl + [H]  103.0
C-H   C#CC(C)[CH]Cl + [H]   98.7
C-H   C#C[C](C)CCl + [H]    86.9
C-Cl  C#CC([CH2])C + [Cl]   85.7
C-C   C#C[CH]CCl + [CH3]    79.2
C-C   C#C[CH]C + [CH2]Cl    76.5